## Bond lengths and angles (computed, gas phase, atoms numbered as in the SMILES, hydrogens last)

### N#Cc1ccc([C@H]2CC[C@H](CCl)C2=O)cc1

| bond | length (Å) |
| --- | --- |
| N1#C2 | 1.158 |
| C2-C3 | 1.434 |
| C3:C4 | 1.393 |
| C4:C5 | 1.389 |
| C5:C6 | 1.394 |
| C6-C7 | 1.501 |
| C7-C8 | 1.529 |
| C8-C9 | 1.533 |
| C9-C10 | 1.527 |
| C10-C11 | 1.513 |
| C11-Cl12 | 1.790 |
| C10-C13 | 1.529 |
| C13=O14 | 1.203 |
| C6:C15 | 1.398 |
| C15:C16 | 1.385 |
| C16:C3 | 1.397 |
| C13-C7 | 1.532 |

| angle | value (degrees) |
| --- | --- |
| N1-C2-C3 | 179.9 |
| C2-C3-C4 | 119.9 |
| C2-C3-C16 | 120.1 |
| C4-C3-C16 | 120.0 |
| C3-C4-C5 | 119.7 |
| C4-C5-C6 | 120.9 |
| C5-C6-C7 | 121.8 |
| C5-C6-C15 | 118.8 |
| C7-C6-C15 | 119.4 |
| C6-C7-C8 | 118.8 |
| C6-C7-C13 | 114.6 |
| C8-C7-C13 | 102.8 |
| C7-C8-C9 | 103.6 |
| C8-C9-C10 | 103.8 |

### N#Cc1ccc([C@H]2CC[C@@H](CCl)C2=O)cc1

| bond | length (Å) |
| --- | --- |
| N1#C2 | 1.158 |
| C2-C3 | 1.434 |
| C3:C4 | 1.397 |
| C4:C5 | 1.385 |
| C5:C6 | 1.397 |
| C6-C7 | 1.498 |
| C7-C8 | 1.534 |
| C8-C9 | 1.538 |
| C9-C10 | 1.536 |
| C10-C11 | 1.515 |
| C11-Cl12 | 1.793 |
| C10-C13 | 1.531 |
| C13=O14 | 1.203 |
| C6:C15 | 1.393 |
| C15:C16 | 1.388 |
| C16:C3 | 1.394 |
| C13-C7 | 1.527 |

| angle | value (degrees) |
| --- | --- |
| N1-C2-C3 | 179.9 |
| C2-C3-C4 | 120.0 |
| C2-C3-C16 | 119.9 |
| C4-C3-C16 | 120.1 |
| C3-C4-C5 | 119.8 |
| C4-C5-C6 | 120.6 |
| C5-C6-C7 | 120.2 |
| C5-C6-C15 | 119.0 |
| C7-C6-C15 | 120.7 |
| C6-C7-C8 | 116.0 |
| C6-C7-C13 | 114.5 |
| C8-C7-C13 | 102.6 |
| C7-C8-C9 | 104.6 |
| C8-C9-C10 | 105.7 |